## Computed bond dissociation enthalpy by substituent (gas phase, 298.15 K, from a machine-learned potential, ±2 kJ/mol)

| substituent | molecule | product | bond dissociation enthalpy (kJ/mol) |
| --- | --- | --- | --- |
| cyclobutyl | c1cc(CCCC2CCC2)ccn1 | [CH](CCc1ccncc1)C1CCC1 + [H] | 411 |
| H | CCCc1ccncc1 | [CH2]CCc1ccncc1 + [H] | 425 |
| methyl | CCCCc1ccncc1 | C[CH]CCc1ccncc1 + [H] | 413 |
| 2-hydroxyethyl | OCCCCCc1ccncc1 | OCC[CH]CCc1ccncc1 + [H] | 407 |
| hydroxy | OCCCc1ccncc1 | O[CH]CCc1ccncc1 + [H] | 398 |
| hydroxymethyl | OCCCCc1ccncc1 | OC[CH]CCc1ccncc1 + [H] | 417 |
| bromo | BrCCCc1ccncc1 | Br[CH]CCc1ccncc1 + [H] | 415 |

| substituent | molecule | product | bond dissociation enthalpy (kJ/mol) |
| --- | --- | --- | --- |
| phenyl | O=CCNc1cccc(-c2ccccc2)c1 | O=CC[N]c1cccc(-c2ccccc2)c1 + [H] | 379 |
| trifluoromethyl | O=CCNc1cccc(C(F)(F)F)c1 | O=CC[N]c1cccc(C(F)(F)F)c1 + [H] | 382 |
| bromo | O=CCNc1cccc(Br)c1 | O=CC[N]c1cccc(Br)c1 + [H] | 380 |
| cyclopropyl | O=CCNc1cccc(C2CC2)c1 | O=CC[N]c1cccc(C2CC2)c1 + [H] | 378 |
| methoxycarbonyl | COC(=O)c1cccc(NCC=O)c1 | COC(=O)c1cccc([N]CC=O)c1 + [H] | 382 |
| cyano | N#Cc1cccc(NCC=O)c1 | N#Cc1cccc([N]CC=O)c1 + [H] | 385 |
| formyl | O=CCNc1cccc(C=O)c1 | O=CC[N]c1cccc(C=O)c1 + [H] | 379 |
| carbamoyl | NC(=O)c1cccc(NCC=O)c1 | NC(=O)c1cccc([N]CC=O)c1 + [H] | 382 |
| fluoro | O=CCNc1cccc(F)c1 | O=CC[N]c1cccc(F)c1 + [H] | 379 |
| amino | Nc1cccc(NCC=O)c1 | Nc1cccc([N]CC=O)c1 + [H] | 373 |
| H | O=CCNc1ccccc1 | O=CC[N]c1ccccc1 + [H] | 375 |
| ethyl | CCc1cccc(NCC=O)c1 | CCc1cccc([N]CC=O)c1 + [H] | 379 |
| tert-butyl | CC(C)(C)c1cccc(NCC=O)c1 | CC(C)(C)c1cccc([N]CC=O)c1 + [H] | 372 |
| carboxy | O=CCNc1cccc(C(=O)O)c1 | O=CC[N]c1cccc(C(=O)O)c1 + [H] | 380 |
| acetyl | CC(=O)c1cccc(NCC=O)c1 | CC(=O)c1cccc([N]CC=O)c1 + [H] | 380 |
| nitro | O=CCNc1cccc([N+](=O)[O-])c1 | O=CC[N]c1cccc([N+](=O)[O-])c1 + [H] | 386 |
| hydroxymethyl | O=CCNc1cccc(CO)c1 | O=CC[N]c1cccc(CO)c1 + [H] | 382 |
| vinyl | C=Cc1cccc(NCC=O)c1 | C=Cc1cccc([N]CC=O)c1 + [H] | 381 |
| acetoxy | CC(=O)Oc1cccc(NCC=O)c1 | CC(=O)Oc1cccc([N]CC=O)c1 + [H] | 378 |
| methylthio | CSc1cccc(NCC=O)c1 | CSc1cccc([N]CC=O)c1 + [H] | 377 |